# Bonds broken and formed, calculated (gas phase, 298.15 K, bond dissociation enthalpies in kJ/mol, ±3 kJ/mol)

O=C(O)c1ccc2ccc(C3CC3)nc2c1 + hydrogen chloride, Cl → O=C(O)c1ccc2ccc(C3CC3Cl)nc2c1 + hydrogen, [H][H]
Broken: C-H in O=C(O)c1ccc2ccc(C3CC3)nc2c1 460.1, Cl-H in hydrogen chloride, Cl 431.1
Formed: C-Cl in O=C(O)c1ccc2ccc(C3CC3Cl)nc2c1 389.0, H-H in hydrogen, [H][H] 435.4
ΔH = 891.2 - 824.4 = 66.8 kJ/mol